Bond dissociation enthalpy by substituent, calculated (gas phase, 298.15 K, ±0.6 kcal/mol)

{"substituent": "dimethylamino", "molecule": "COC(=O)c1cncc(N(C)C)c1", "product": "COC(=O)c1cn[c]c(N(C)C)c1 + [H]", "bond_dissociation_enthalpy_kcal_per_mol": 104.5}
{"substituent": "carbamoyl", "molecule": "COC(=O)c1cncc(C(N)=O)c1", "product": "COC(=O)c1cn[c]c(C(N)=O)c1 + [H]", "bond_dissociation_enthalpy_kcal_per_mol": 105.0}
{"substituent": "tert-butyl", "molecule": "COC(=O)c1cncc(C(C)(C)C)c1", "product": "COC(=O)c1cn[c]c(C(C)(C)C)c1 + [H]", "bond_dissociation_enthalpy_kcal_per_mol": 105.6}
{"substituent": "acetamido", "molecule": "COC(=O)c1cncc(NC(C)=O)c1", "product": "COC(=O)c1cn[c]c(NC(C)=O)c1 + [H]", "bond_dissociation_enthalpy_kcal_per_mol": 106.0}
{"substituent": "hydroxy", "molecule": "COC(=O)c1cncc(O)c1", "product": "COC(=O)c1cn[c]c(O)c1 + [H]", "bond_dissociation_enthalpy_kcal_per_mol": 106.4}
{"substituent": "methoxy", "molecule": "COC(=O)c1cncc(OC)c1", "product": "COC(=O)c1cn[c]c(OC)c1 + [H]", "bond_dissociation_enthalpy_kcal_per_mol": 106.5}
{"substituent": "acetyl", "molecule": "COC(=O)c1cncc(C(C)=O)c1", "product": "COC(=O)c1cn[c]c(C(C)=O)c1 + [H]", "bond_dissociation_enthalpy_kcal_per_mol": 106.5}
{"substituent": "cyclopropyl", "molecule": "COC(=O)c1cncc(C2CC2)c1", "product": "COC(=O)c1cn[c]c(C2CC2)c1 + [H]", "bond_dissociation_enthalpy_kcal_per_mol": 106.5}
{"substituent": "amino", "molecule": "COC(=O)c1cncc(N)c1", "product": "COC(=O)c1cn[c]c(N)c1 + [H]", "bond_dissociation_enthalpy_kcal_per_mol": 106.5}
{"substituent": "vinyl", "molecule": "C=Cc1cncc(C(=O)OC)c1", "product": "C=Cc1[c]ncc(C(=O)OC)c1 + [H]", "bond_dissociation_enthalpy_kcal_per_mol": 106.6}
{"substituent": "isopropyl", "molecule": "COC(=O)c1cncc(C(C)C)c1", "product": "COC(=O)c1cn[c]c(C(C)C)c1 + [H]", "bond_dissociation_enthalpy_kcal_per_mol": 106.7}
{"substituent": "phenyl", "molecule": "COC(=O)c1cncc(-c2ccccc2)c1", "product": "COC(=O)c1cn[c]c(-c2ccccc2)c1 + [H]", "bond_dissociation_enthalpy_kcal_per_mol": 106.8}
{"substituent": "methylthio", "molecule": "COC(=O)c1cncc(SC)c1", "product": "COC(=O)c1cn[c]c(SC)c1 + [H]", "bond_dissociation_enthalpy_kcal_per_mol": 106.9}
{"substituent": "aminomethyl", "molecule": "COC(=O)c1cncc(CN)c1", "product": "COC(=O)c1cn[c]c(CN)c1 + [H]", "bond_dissociation_enthalpy_kcal_per_mol": 106.9}
{"substituent": "methyl", "molecule": "COC(=O)c1cncc(C)c1", "product": "COC(=O)c1cn[c]c(C)c1 + [H]", "bond_dissociation_enthalpy_kcal_per_mol": 107.0}
{"substituent": "ethyl", "molecule": "CCc1cncc(C(=O)OC)c1", "product": "CCc1[c]ncc(C(=O)OC)c1 + [H]", "bond_dissociation_enthalpy_kcal_per_mol": 107.0}
{"substituent": "hydroxymethyl", "molecule": "COC(=O)c1cncc(CO)c1", "product": "COC(=O)c1cn[c]c(CO)c1 + [H]", "bond_dissociation_enthalpy_kcal_per_mol": 107.0}
{"substituent": "mercapto", "molecule": "COC(=O)c1cncc(S)c1", "product": "COC(=O)c1cn[c]c(S)c1 + [H]", "bond_dissociation_enthalpy_kcal_per_mol": 107.2}
{"substituent": "benzyl", "molecule": "COC(=O)c1cncc(Cc2ccccc2)c1", "product": "COC(=O)c1cn[c]c(Cc2ccccc2)c1 + [H]", "bond_dissociation_enthalpy_kcal_per_mol": 107.4}
{"substituent": "H", "molecule": "COC(=O)c1cccnc1", "product": "COC(=O)c1cc[c]nc1 + [H]", "bond_dissociation_enthalpy_kcal_per_mol": 107.6}
{"substituent": "formyl", "molecule": "COC(=O)c1cncc(C=O)c1", "product": "COC(=O)c1cn[c]c(C=O)c1 + [H]", "bond_dissociation_enthalpy_kcal_per_mol": 107.6}
{"substituent": "acetoxy", "molecule": "COC(=O)c1cncc(OC(C)=O)c1", "product": "COC(=O)c1cn[c]c(OC(C)=O)c1 + [H]", "bond_dissociation_enthalpy_kcal_per_mol": 108.0}
{"substituent": "trifluoromethyl", "molecule": "COC(=O)c1cncc(C(F)(F)F)c1", "product": "COC(=O)c1cn[c]c(C(F)(F)F)c1 + [H]", "bond_dissociation_enthalpy_kcal_per_mol": 108.3}
{"substituent": "fluoro", "molecule": "COC(=O)c1cncc(F)c1", "product": "COC(=O)c1cn[c]c(F)c1 + [H]", "bond_dissociation_enthalpy_kcal_per_mol": 108.4}
{"substituent": "methoxycarbonyl", "molecule": "COC(=O)c1cncc(C(=O)OC)c1", "product": "COC(=O)c1[c]ncc(C(=O)OC)c1 + [H]", "bond_dissociation_enthalpy_kcal_per_mol": 108.5}
{"substituent": "ethynyl", "molecule": "C#Cc1cncc(C(=O)OC)c1", "product": "C#Cc1[c]ncc(C(=O)OC)c1 + [H]", "bond_dissociation_enthalpy_kcal_per_mol": 108.5}
{"substituent": "carboxy", "molecule": "COC(=O)c1cncc(C(=O)O)c1", "product": "COC(=O)c1cn[c]c(C(=O)O)c1 + [H]", "bond_dissociation_enthalpy_kcal_per_mol": 108.6}
{"substituent": "methylsulfonyl", "molecule": "COC(=O)c1cncc(S(C)(=O)=O)c1", "product": "COC(=O)c1cn[c]c(S(C)(=O)=O)c1 + [H]", "bond_dissociation_enthalpy_kcal_per_mol": 108.6}
{"substituent": "bromo", "molecule": "COC(=O)c1cncc(Br)c1", "product": "COC(=O)c1cn[c]c(Br)c1 + [H]", "bond_dissociation_enthalpy_kcal_per_mol": 108.7}
{"substituent": "chloro", "molecule": "COC(=O)c1cncc(Cl)c1", "product": "COC(=O)c1cn[c]c(Cl)c1 + [H]", "bond_dissociation_enthalpy_kcal_per_mol": 108.8}
{"substituent": "cyano", "molecule": "COC(=O)c1cncc(C#N)c1", "product": "COC(=O)c1cn[c]c(C#N)c1 + [H]", "bond_dissociation_enthalpy_kcal_per_mol": 108.9}
{"substituent": "nitro", "molecule": "COC(=O)c1cncc([N+](=O)[O-])c1", "product": "COC(=O)c1cn[c]c([N+](=O)[O-])c1 + [H]", "bond_dissociation_enthalpy_kcal_per_mol": 109.6}